Reaction energies, calculated (gas phase, 298.15 K, from a machine-learned potential, ±0.03 eV):

reaction                                                                                            ΔH (eV)  Gibbs energy of reaction (eV)
CCc1cccc(NCC(N)=O)c1 + O[N+](=O)[O-] (nitric acid) -> CCc1cc(NCC(N)=O)ccc1[N+](=O)[O-] + O (water)  -1.277   -1.190
CCc1cccc(NCCN)c1 + C (methane) -> CC (ethane) + Cc1cccc(NCCN)c1                                     0.114    0.054
CCc1cccc(NCCO)c1 + ClCl (chlorine) -> CCc1cccc(NCCO)c1Cl + Cl (hydrogen chloride)                   -1.336   -1.303
CCc1cccc(NCCl)c1 + O (water) -> CCc1cccc(NCO)c1 + Cl (hydrogen chloride)                            0.193    0.216
CCc1cccc(NCF)c1 + ClCl (chlorine) -> CCc1cccc(NCF)c1Cl + Cl (hydrogen chloride)                     -1.327   -1.281
CCc1cccc(NCN(C)C)c1 + ClCl (chlorine) -> CCc1cc(NCN(C)C)ccc1Cl + Cl (hydrogen chloride)             -1.304   -1.266
CCc1cccc(NCO)c1 -> CCc1cccc(NC=O)c1 + [H][H] (hydrogen)                                             0.178    -0.193
CCc1cccc(NCS)c1 + C (methane) -> CC (ethane) + Cc1cccc(NCS)c1                                       0.120    0.059